Computed tautomers (gas phase, 298.15 K, ±0.6 kcal/mol)

{"tautomer_a": "COC(O)=CS(=O)(=O)NCS", "tautomer_b": "COC(=O)CS(=O)(=O)NCS", "delta_h_a_to_b_kcal_per_mol": -17.8, "delta_g_a_to_b_kcal_per_mol": -17.7, "b_at_equilibrium": ">99"}
{"tautomer_a": "COC(O)=CS(=O)(=O)NCS(C)(=O)=O", "tautomer_b": "COC(=O)CS(=O)(=O)NCS(C)(=O)=O", "delta_h_a_to_b_kcal_per_mol": -18.1, "delta_g_a_to_b_kcal_per_mol": -17.6, "b_at_equilibrium": ">99"}
{"tautomer_a": "COC(O)=CS(=O)(=O)NCc1ccccc1", "tautomer_b": "COC(=O)CS(=O)(=O)NCc1ccccc1", "delta_h_a_to_b_kcal_per_mol": -17.1, "delta_g_a_to_b_kcal_per_mol": -18.0, "b_at_equilibrium": ">99"}
{"tautomer_a": "COCNS(=O)(=O)C=C(O)O", "tautomer_b": "COCNS(=O)(=O)CC(=O)O", "delta_h_a_to_b_kcal_per_mol": -15.9, "delta_g_a_to_b_kcal_per_mol": -16.0, "b_at_equilibrium": ">99"}